**Deprotonation enthalpies (computed, gas phase, 298.15 K, ±0.02 eV)**

CC(=O)N(F)C(=O)O

ion formed	atom	deprotonation enthalpy (eV)
CC(=O)N(F)C(=O)[O-]	O	14.053

CC(=O)NC(=O)O

ion formed	atom	deprotonation enthalpy (eV)
CC(=O)NC(=O)[O-]	O	14.407
CC(=O)[N-]C(=O)O	N	14.659
[CH2-]C(=O)NC(=O)O	C	15.040

CC(C)(C)N(S)C(=O)O

ion formed	atom	deprotonation enthalpy (eV)
CC(C)(C)N([S-])C(=O)O	S	14.205
CC(C)(C)N(S)C(=O)[O-]	O	14.647

CC(C)N(N)C(=O)O

ion formed	atom	deprotonation enthalpy (eV)
CC(C)N(N)C(=O)[O-]	O	14.778

CCN(C(=O)O)C(=O)O

ion formed	atom	deprotonation enthalpy (eV)
CCN(C(=O)[O-])C(=O)O	O	13.766

CCN(CCO)C(=O)O

ion formed	atom	deprotonation enthalpy (eV)
CCN(CCO)C(=O)[O-]	O	14.575

CCN(CN)C(=O)O

ion formed	atom	deprotonation enthalpy (eV)
CCN(CN)C(=O)[O-]	O	14.847

CCNC(=O)O

ion formed	atom	deprotonation enthalpy (eV)
CCNC(=O)[O-]	O	15.075
CC[N-]C(=O)O	N	15.563